Calculated bond strengths of CC(=N)OC[N+](=O)[O-] (gas phase, 298.15 K, ±0.5 kcal/mol):

bond: radicals formed, bond dissociation enthalpy (kcal/mol)
N-H: CC(=[N])OC[N+](=O)[O-] + [H], 100.6
C-H: CC(=N)O[CH][N+](=O)[O-] + [H], 99.4
C-C: [CH3] + N=[C]OC[N+](=O)[O-], 98.9
C-O: C[C]=N + [O]C[N+](=O)[O-], 98.5
C-H: [CH2]C(=N)OC[N+](=O)[O-] + [H], 96.4
C-O: CC(=N)[O] + [CH2][N+](=O)[O-], 79.7
C-N: [CH2]OC(C)=N + O=[N+][O-], 60.0